Deprotonation enthalpies of COCNS(=O)(=O)c1cccc(C(C)C)c1, calculated (gas phase, 298.15 K, ±0.6 kcal/mol)

| ion formed | atom | deprotonation enthalpy (kcal/mol) |
| --- | --- | --- |
| COC[N-]S(=O)(=O)c1cccc(C(C)C)c1 | N | 339.9 |